**Geometry, calculated (gas phase, Å, at the energy minimum)**

27
C10H14O3
C -1.048 0.114 -0.671
H -3.748 -2.303 -0.099
H -1.635 -3.708 1.628
H 2.805 0.380 -1.421
C -2.073 -2.948 0.994
O 0.155 -1.565 2.693
H 2.596 3.384 -2.001
H -0.243 -2.150 0.249
C 2.275 1.225 -1.863
O -1.818 -0.885 -0.156
H -3.909 -3.930 0.778
C 0.956 1.492 -1.094
H -1.257 0.130 3.273
O -1.578 -0.166 2.412
C -3.313 -3.064 0.532
C 2.814 2.564 -1.318
C 0.248 0.351 -0.456
C -0.766 -1.159 2.033
H 1.258 3.383 0.127
H 0.269 2.055 -1.730
H 2.152 1.949 0.673
H 0.839 -0.277 0.201
C 1.756 2.472 -0.199
H 2.214 1.084 -2.940
H -1.642 0.744 -1.318
C -1.169 -1.784 0.701
H 3.861 2.613 -1.028

Structure: C=C[C@@H](O/C=C/C1CCC1)C(=O)O